Conformers (calculated, isolated molecules, atoms numbered as in the SMILES, hydrogens last, ±0.4 kJ/mol)

**CCc1cc(Br)c(O[C@@]2(O)CCOC2)c(NO)n1**

conformer: shape | relative energy (kJ/mol)
- 1: C1-C2-C3-C4 -110°; C5-C7-O8-C9 111°; C7-O8-C9-O10 92°; O8-C9-O10-H25 -72°; C7-C15-N16-O17 -61°; hydrogen bond O17-H···O10 2.12 Å | 0.0
- 2: C1-C2-C3-C4 108°; C5-C7-O8-C9 -107°; C7-O8-C9-O10 -94°; O8-C9-O10-H25 -69°; C7-C15-N16-O17 -168°; hydrogen bond N16-H···O10 1.99 Å; hydrogen bond O17-H···N18 1.91 Å | 2.7
- 3: C1-C2-C3-C4 -1°; C5-C7-O8-C9 107°; C7-O8-C9-O10 95°; O8-C9-O10-H25 -68°; C7-C15-N16-O17 -170°; hydrogen bond O17-H···N18 1.89 Å | 3.9
- 4: C1-C2-C3-C4 168°; C5-C7-O8-C9 111°; C7-O8-C9-O10 92°; O8-C9-O10-H25 -72°; C7-C15-N16-O17 -61°; hydrogen bond O17-H···O10 2.12 Å | 4.1
- 5: C1-C2-C3-C4 108°; C5-C7-O8-C9 106°; C7-O8-C9-O10 91°; O8-C9-O10-H25 65°; C7-C15-N16-O17 169°; hydrogen bond N16-H···O10 1.99 Å; hydrogen bond O17-H···N18 1.90 Å | 5.8

**CN(C)CSSCN(C)C**

- 1: C1-N2-C4-S5 64°; N2-C4-S5-S6 -92°; C4-S5-S6-C7 -107°; S5-S6-C7-N8 100°; S6-C7-N8-C9 -65° | 0.0
- 2: C1-N2-C4-S5 64°; N2-C4-S5-S6 91°; C4-S5-S6-C7 87°; S5-S6-C7-N8 -71°; S6-C7-N8-C9 165° | 0.2
- 3: C1-N2-C4-S5 65°; N2-C4-S5-S6 172°; C4-S5-S6-C7 -91°; S5-S6-C7-N8 -92°; S6-C7-N8-C9 -65° | 4.1
- 4: C1-N2-C4-S5 -64°; N2-C4-S5-S6 -166°; C4-S5-S6-C7 86°; S5-S6-C7-N8 -70°; S6-C7-N8-C9 165° | 5.9
- 5: C1-N2-C4-S5 69°; N2-C4-S5-S6 -99°; C4-S5-S6-C7 -94°; S5-S6-C7-N8 -91°; S6-C7-N8-C9 64° | 8.9

**CC(=O)Cc1cccc(-c2cccs2)c1**

- 1: C1-C2-C4-C5 78°; C2-C4-C5-C6 -115°; C8-C9-C10-C11 156° | 0.0
- 2: C1-C2-C4-C5 63°; C2-C4-C5-C6 73°; C8-C9-C10-C11 28° | 0.6
- 3: C1-C2-C4-C5 62°; C2-C4-C5-C6 -110°; C8-C9-C10-C11 -153° | 1.0
- 4: C1-C2-C4-C5 59°; C2-C4-C5-C6 -116°; C8-C9-C10-C11 -27° | 1.5
- 5: C1-C2-C4-C5 166°; C2-C4-C5-C6 -114°; C8-C9-C10-C11 150° | 4.2

**CN(CS)C(=O)CCl**

- 1: C1-N2-C3-S4 81°; N2-C3-S4-H14 73°; C1-N2-C5-O6 -163°; N2-C5-C7-Cl8 62° | 0.0
- 2: C1-N2-C3-S4 -81°; N2-C3-S4-H14 -72°; C1-N2-C5-O6 165°; N2-C5-C7-Cl8 78° | 0.3
- 3: C1-N2-C3-S4 64°; N2-C3-S4-H14 73°; C1-N2-C5-O6 3°; N2-C5-C7-Cl8 75° | 4.9
- 4: C1-N2-C3-S4 74°; N2-C3-S4-H14 -81°; C1-N2-C5-O6 -169°; N2-C5-C7-Cl8 -74° | 7.4
- 5: C1-N2-C3-S4 78°; N2-C3-S4-H14 73°; C1-N2-C5-O6 -162°; N2-C5-C7-Cl8 174° | 8.1

**C=C(C)/C=C(\O)Cc1ccc(F)cc1**

- 1: C1-C2-C4-C5 44°; C4-C5-O6-H21 3°; C4-C5-C7-C8 1°; C5-C7-C8-C9 87° | 0.0
- 2: C1-C2-C4-C5 44°; C4-C5-O6-H21 1°; C4-C5-C7-C8 114°; C5-C7-C8-C9 86° | 2.0
- 3: C1-C2-C4-C5 44°; C4-C5-O6-H21 2°; C4-C5-C7-C8 115°; C5-C7-C8-C9 -78° | 2.0
- 4: C1-C2-C4-C5 44°; C4-C5-O6-H21 4°; C4-C5-C7-C8 -112°; C5-C7-C8-C9 -104° | 2.1
- 5: C1-C2-C4-C5 43°; C4-C5-O6-H21 2°; C4-C5-C7-C8 111°; C5-C7-C8-C9 -74° | 2.1

**C=CC[C@@H](C)c1cc2c(c3c1C[C@@H](Cl)N3)C[C@@H](C(N)=O)C2**

- 1: C1-C2-C3-C4 112°; C2-C3-C4-C5 175°; C3-C4-C6-C7 107°; C16-C17-C18-N19 60°; C17-C18-N19-H39 4° | 0.0
- 2: C1-C2-C3-C4 112°; C2-C3-C4-C5 173°; C3-C4-C6-C7 109°; C16-C17-C18-N19 -134°; C17-C18-N19-H39 2° | 4.3
- 3: C1-C2-C3-C4 111°; C2-C3-C4-C5 58°; C3-C4-C6-C7 105°; C16-C17-C18-N19 54°; C17-C18-N19-H39 4° | 6.4
- 4: C1-C2-C3-C4 114°; C2-C3-C4-C5 172°; C3-C4-C6-C7 -72°; C16-C17-C18-N19 -180°; C17-C18-N19-H39 -10° | 7.6
- 5: C1-C2-C3-C4 112°; C2-C3-C4-C5 60°; C3-C4-C6-C7 105°; C16-C17-C18-N19 -133°; C17-C18-N19-H39 -2° | 8.2